Heats of reaction, calculated (gas phase, 298.15 K, ±0.5 kcal/mol)

{"reaction": "C=C(C)CCl + bromine (BrBr) -> CC(Br)(CCl)CBr", "type": "addition of bromine to the C=C bond", "delta_h_kcal_per_mol": -28.4, "gibbs_energy_of_reaction_kcal_per_mol": -16.5, "log10_k": 12.1}
{"reaction": "C=C(C)CCl + chlorine (ClCl) -> C=C(C)C(Cl)Cl + hydrogen chloride (Cl)", "type": "chlorination of a saturated carbon", "delta_h_kcal_per_mol": -26.8, "gibbs_energy_of_reaction_kcal_per_mol": -26.2, "log10_k": 19.2}